Conformers (calculated, isolated molecules, atoms numbered as in the SMILES, hydrogens last, from a machine-learned potential, ±0.4 kJ/mol)

COc1c[nH]c2cc(Cc3ccccc3)ccc12

| conformer | shape | relative energy (kJ/mol) |
| --- | --- | --- |
| 1 | C1-O2-C3-C4 0°; C7-C8-C9-C10 -118°; C8-C9-C10-C11 48° | 0.0 |
| 2 | C1-O2-C3-C4 0°; C7-C8-C9-C10 39°; C8-C9-C10-C11 -111° | 0.1 |
| 3 | C1-O2-C3-C4 0°; C7-C8-C9-C10 -111°; C8-C9-C10-C11 -133° | 0.1 |
| 4 | C1-O2-C3-C4 0°; C7-C8-C9-C10 -58°; C8-C9-C10-C11 -42° | 1.0 |
| 5 | C1-O2-C3-C4 -1°; C7-C8-C9-C10 -105°; C8-C9-C10-C11 -104° | 1.2 |

COc1c[nH]c2cc(N(C)C)ccc12

| conformer | shape | relative energy (kJ/mol) |
| --- | --- | --- |
| 1 | C1-O2-C3-C4 0°; C7-C8-N9-C10 -174° | 0.0 |
| 2 | C1-O2-C3-C4 -109°; C7-C8-N9-C10 -154° | 5.3 |
| 3 | C1-O2-C3-C4 109°; C7-C8-N9-C10 -15° | 5.5 |
| 4 | C1-O2-C3-C4 -109°; C7-C8-N9-C10 -179° | 8.2 |